## Calculated enthalpies of isomers of C8H12 (isolated molecules, 298.15 K, ±1.5 kJ/mol)

isomer: ΔH relative to the lowest isomer listed (kJ/mol)
C=C(C)C1=CCCC1: 0.0
CCC1C=CCC=C1: 5.7
C=C/C(C)=C/C(=C)C: 62.1
C=C(C)C(=C)/C=C/C: 64.8
C=C(C)/C=C/C1CC1: 100.6
C/C=C/C=C/C1CC1: 102.7
C=C/C(C)=C/C1CC1: 106.7
C=CC[C@H]1C[C@@H]1C=C: 123.9
C=CCCCC#CC: 135.9
C#CC/C(C)=C/CC: 139.6
C=CCC#CCCC: 139.8
C#C[C@H](C)CCC=C: 146.7